Computed forces (±0.2 kcal/mol/Å), one bond to hydrogen stretched or pressed. Atoms in the order of the SMILES, hydrogens last

molecule	bond	relaxed length (Å)	length (Å)	force on H, away from its neighbour (kcal/mol/Å)	energy above the relaxed shape (kcal/mol)
CC#C[C@@H]1COC(=O)[C@H]1P(C)C	C12–H25	1.089	1.307	-92.3	12.3
CC(=O)CCOCC(F)(F)F	C1–H13	1.090	1.309	-91.6	12.2
CC(=O)C[C@@H]1C[C@@H]1CC(C)=O	C4–H15	1.088	1.307	-91.3	12.2
CC(=O)O/C=C\COO	C5–H13	1.081	1.404	-110.3	24.1
O=C(O)C[C@@H]1C[C@@H]1O	C7–H15	1.083	0.996	88.5	3.5
C#CCCOP(=O)(O)O	C3–H11	1.091	1.199	-60.1	3.6
Cc1ccc(C/N=C\Br)cc1	C3–H15	1.084	1.301	-95.5	12.7
COC[C@@H]1C[C@H]1[N+](=O)[O-]	C5–H16	1.078	1.293	-97.8	12.8